Vibrations of C(=C/[C@@H]1C[C@H]2CCNC[C@H]2C1)/C1CC1, C13H21N (calculated, gas phase, harmonic)

Frequencies (harmonic, cm-1): 22, 32, 54, 135, 141, 168, 190, 260, 288, 322, 350, 369, 393, 420, 489, 540, 560, 632, 638, 679, 765, 776, 784, 829, 832, 841, 858, 881, 903, 908, 920, 959, 964, 974, 981, 992, 1037, 1050, 1054, 1059, 1074, 1075, 1094, 1116, 1129, 1140, 1162, 1175, 1191, 1204, 1205, 1220, 1240, 1255, 1270, 1292, 1299, 1307, 1314, 1320, 1336, 1347, 1351, 1358, 1370, 1393, 1406, 1427, 1464, 1474, 1482, 1486, 1493, 1500, 1504, 1512, 1512, 1711, 2926, 2933, 3023, 3026, 3036, 3040, 3054, 3066, 3070, 3082, 3085, 3088, 3105, 3118, 3140, 3143, 3147, 3187, 3229, 3243, 3539
Zero-point energy: 200.9 kcal/mol
Entropy at 298.15 K (vibrations below 60 cm^-1 counted as 60): 472.4 J/(mol K)
Rotational constants (GHz): 1.630, 0.294, 0.287